Electron affinities of radicals (calculated, isolated molecules, 298.15 K, ±0.02 eV):

| radical | anion | electron affinity (eV) |
| --- | --- | --- |
| N#C[C](CCCl)c1ccc(C#N)cc1 | N#Cc1ccc([C-](C#N)CCCl)cc1 | 2.675 |
| [C]#CC(CBr)C(=O)NCC(N)=O | [C-]#CC(CBr)C(=O)NCC(N)=O | 3.957 |
| C#CC(CBr)C(=O)[N]CC(N)=O | C#CC(CBr)C(=O)[N-]CC(N)=O | 3.751 |
| C#CC(CBr)C(=O)N[CH]C(N)=O | C#CC(CBr)C(=O)N[CH-]C(N)=O | 1.756 |
| C#CC(CBr)C(=O)NCC([NH])=O | C#CC(CBr)C(=O)NCC([NH-])=O | 3.566 |
| [C]#CC(CC(=O)O)C(=O)NC | [C-]#CC(CC(=O)O)C(=O)NC | 3.961 |
| C#C[C](CC(=O)O)C(=O)NC | C#C[C-](CC(=O)O)C(=O)NC | 2.526 |
| C#CC([CH]C(=O)O)C(=O)NC | C#CC([CH-]C(=O)O)C(=O)NC | 2.545 |
| C#CC(CC([O])=O)C(=O)NC | C#CC(CC(=O)[O-])C(=O)NC | 4.069 |
| C#CC(CC(=O)O)C(=O)[N]C | C#CC(CC(=O)O)C(=O)[N-]C | 3.701 |
| [C]#CC(CC(C)=O)C(=O)NCC(F)(F)F | [C-]#CC(CC(C)=O)C(=O)NCC(F)(F)F | 3.823 |
| C#C[C](CC(C)=O)C(=O)NCC(F)(F)F | C#C[C-](CC(C)=O)C(=O)NCC(F)(F)F | 2.491 |
| C#CC([CH]C(C)=O)C(=O)NCC(F)(F)F | C#CC([CH-]C(C)=O)C(=O)NCC(F)(F)F | 2.869 |
| C#CC(CC([CH2])=O)C(=O)NCC(F)(F)F | C#CC(CC([CH2-])=O)C(=O)NCC(F)(F)F | 2.777 |
| C#CC(CC(C)=O)C(=O)[N]CC(F)(F)F | C#CC(CC(C)=O)C(=O)[N-]CC(F)(F)F | 3.588 |